Computed bond strengths (gas phase, 298.15 K, some bonds left out, machine-learned potential, ±2 kJ/mol):

COC(NC(=O)c1ccccc1)SC:

bond: radicals formed; bond dissociation enthalpy (kJ/mol)
C-S: CO[CH]NC(=O)c1ccccc1 + C[S]; 282.9
C-S: COC([S])NC(=O)c1ccccc1 + methyl radical ([CH3]); 318.3
C-O: methyl radical ([CH3]) + CSC([O])NC(=O)c1ccccc1; 327.0
C-O: methoxy radical (C[O]) + CS[CH]NC(=O)c1ccccc1; 332.4
C-N: CO[CH]SC + [NH]C(=O)c1ccccc1; 377.8
C-N: COC([NH])SC + O=[C]c1ccccc1; 393.4
C-H: [CH2]SC(NC(=O)c1ccccc1)OC + hydrogen atom ([H]); 395.8
C-H: CO[C](NC(=O)c1ccccc1)SC + hydrogen atom ([H]); 397.1
C-H: [CH2]OC(NC(=O)c1ccccc1)SC + hydrogen atom ([H]); 407.8
C-C: COC(N[C]=O)SC + phenyl radical ([c]1ccccc1); 423.6
N-H: COC([N]C(=O)c1ccccc1)SC + hydrogen atom ([H]); 435.4
C-H: COC(NC(=O)c1[c]cccc1)SC + hydrogen atom ([H]); 463.4
C-H: COC(NC(=O)c1c[c]ccc1)SC + hydrogen atom ([H]); 472.2
C-H: COC(NC(=O)c1cc[c]cc1)SC + hydrogen atom ([H]); 472.5

COC(NC(=O)c1ccccc1)[N+](=O)[O-]:

C-N: CO[CH]NC(=O)c1ccccc1 + O=[N+][O-]; 233.3
C-O: methoxy radical (C[O]) + O=C(N[CH][N+](=O)[O-])c1ccccc1; 318.2
C-N: CO[CH][N+](=O)[O-] + [NH]C(=O)c1ccccc1; 381.7
C-H: CO[C](NC(=O)c1ccccc1)[N+](=O)[O-] + hydrogen atom ([H]); 385.0
C-N: COC([NH])[N+](=O)[O-] + O=[C]c1ccccc1; 408.0
C-H: [CH2]OC(NC(=O)c1ccccc1)[N+](=O)[O-] + hydrogen atom ([H]); 414.9
C-C: COC(N[C]=O)[N+](=O)[O-] + phenyl radical ([c]1ccccc1); 433.4
N-H: COC([N]C(=O)c1ccccc1)[N+](=O)[O-] + hydrogen atom ([H]); 456.1
C-H: COC(NC(=O)c1[c]cccc1)[N+](=O)[O-] + hydrogen atom ([H]); 466.6
C-H: COC(NC(=O)c1cc[c]cc1)[N+](=O)[O-] + hydrogen atom ([H]); 472.8
C-H: COC(NC(=O)c1c[c]ccc1)[N+](=O)[O-] + hydrogen atom ([H]); 473.3

COC(O)NC(=O)c1ccccc1:

C-O: methoxy radical (C[O]) + O=C(N[CH]O)c1ccccc1; 365.4
C-O: methyl radical ([CH3]) + [O]C(O)NC(=O)c1ccccc1; 369.1
C-H: CO[C](O)NC(=O)c1ccccc1 + hydrogen atom ([H]); 389.0
C-H: [CH2]OC(O)NC(=O)c1ccccc1 + hydrogen atom ([H]); 410.9
C-N: CO[CH]O + [NH]C(=O)c1ccccc1; 411.7
C-N: COC([NH])O + O=[C]c1ccccc1; 412.8
C-O: CO[CH]NC(=O)c1ccccc1 + hydroxyl radical ([OH]); 416.4
C-C: COC(O)N[C]=O + phenyl radical ([c]1ccccc1); 431.2
C-H: COC(O)NC(=O)c1[c]cccc1 + hydrogen atom ([H]); 465.7
N-H: COC(O)[N]C(=O)c1ccccc1 + hydrogen atom ([H]); 466.6
O-H: COC([O])NC(=O)c1ccccc1 + hydrogen atom ([H]); 467.0
C-H: COC(O)NC(=O)c1cc[c]cc1 + hydrogen atom ([H]); 472.4
C-H: COC(O)NC(=O)c1c[c]ccc1 + hydrogen atom ([H]); 472.7

COCNC(=O)c1ccccc1:

C-O: methoxy radical (C[O]) + [CH2]NC(=O)c1ccccc1; 344.0
C-O: methyl radical ([CH3]) + [O]CNC(=O)c1ccccc1; 353.9
C-H: CO[CH]NC(=O)c1ccccc1 + hydrogen atom ([H]); 394.3
C-N: [CH2]OC + [NH]C(=O)c1ccccc1; 395.8
C-N: COC[NH] + O=[C]c1ccccc1; 404.0
C-H: [CH2]OCNC(=O)c1ccccc1 + hydrogen atom ([H]); 405.2
C-C: COCN[C]=O + phenyl radical ([c]1ccccc1); 421.8
N-H: COC[N]C(=O)c1ccccc1 + hydrogen atom ([H]); 448.8
C-H: COCNC(=O)c1[c]cccc1 + hydrogen atom ([H]); 462.5
C-H: COCNC(=O)c1c[c]ccc1 + hydrogen atom ([H]); 472.2
C-H: COCNC(=O)c1cc[c]cc1 + hydrogen atom ([H]); 472.4

CS(=O)(=O)C(C#N)NC(=O)c1ccccc1:

C-S: C[S](=O)=O + N#C[CH]NC(=O)c1ccccc1; 214.3
C-S: methyl radical ([CH3]) + N#CC(NC(=O)c1ccccc1)[S](=O)=O; 301.7
C-H: CS(=O)(=O)[C](C#N)NC(=O)c1ccccc1 + hydrogen atom ([H]); 360.3
C-N: CS(=O)(=O)[CH]C#N + [NH]C(=O)c1ccccc1; 364.0
C-N: CS(=O)(=O)C([NH])C#N + O=[C]c1ccccc1; 401.4
C-C: CS(=O)(=O)[CH]NC(=O)c1ccccc1 + [C]#N; 433.2
C-H: [CH2]S(=O)(=O)C(C#N)NC(=O)c1ccccc1 + hydrogen atom ([H]); 437.6
C-C: CS(=O)(=O)C(C#N)N[C]=O + phenyl radical ([c]1ccccc1); 438.3
N-H: CS(=O)(=O)C(C#N)[N]C(=O)c1ccccc1 + hydrogen atom ([H]); 447.9
C-H: CS(=O)(=O)C(C#N)NC(=O)c1[c]cccc1 + hydrogen atom ([H]); 467.8
C-H: CS(=O)(=O)C(C#N)NC(=O)c1cc[c]cc1 + hydrogen atom ([H]); 473.6
C-H: CS(=O)(=O)C(C#N)NC(=O)c1c[c]ccc1 + hydrogen atom ([H]); 473.8

CS(=O)(=O)C(Cl)NC(=O)c1ccccc1:

C-S: C[S](=O)=O + O=C(N[CH]Cl)c1ccccc1; 261.6
C-Cl: CS(=O)(=O)[CH]NC(=O)c1ccccc1 + chlorine atom ([Cl]); 303.5
C-S: methyl radical ([CH3]) + O=C(NC(Cl)[S](=O)=O)c1ccccc1; 306.6
C-N: CS(=O)(=O)[CH]Cl + [NH]C(=O)c1ccccc1; 391.2
C-H: CS(=O)(=O)[C](Cl)NC(=O)c1ccccc1 + hydrogen atom ([H]); 399.2
C-N: CS(=O)(=O)C([NH])Cl + O=[C]c1ccccc1; 403.1
C-C: CS(=O)(=O)C(Cl)N[C]=O + phenyl radical ([c]1ccccc1); 435.9
C-H: [CH2]S(=O)(=O)C(Cl)NC(=O)c1ccccc1 + hydrogen atom ([H]); 438.2
N-H: CS(=O)(=O)C(Cl)[N]C(=O)c1ccccc1 + hydrogen atom ([H]); 453.0
C-H: CS(=O)(=O)C(Cl)NC(=O)c1[c]cccc1 + hydrogen atom ([H]); 466.3
C-H: CS(=O)(=O)C(Cl)NC(=O)c1cc[c]cc1 + hydrogen atom ([H]); 472.9
C-H: CS(=O)(=O)C(Cl)NC(=O)c1c[c]ccc1 + hydrogen atom ([H]); 473.8